Reaction enthalpies from bond strengths (calculated, gas phase, 298.15 K, bond dissociation enthalpies in kcal/mol, from a machine-learned potential, ±0.6 kcal/mol)

CN(C)CC(=O)NCCc1ccccc1 + OO → OCCc1ccccc1 + CN(C)CC(=O)NO
Broken: C-N in CN(C)CC(=O)NCCc1ccccc1 101.9, O-O in OO 50.1
Formed: C-O in OCCc1ccccc1 95.7, N-O in CN(C)CC(=O)NO 73.4
ΔH = 152.0 - 169.1 = -17.1 kcal/mol

O=C(O)CC1COO1 + [H][H] → O=CO + CC1COO1
Broken: C-C in O=C(O)CC1COO1 92.1, H-H in [H][H] 104.1
Formed: C-H in O=CO 98.4, C-H in CC1COO1 101.4
ΔH = 196.2 - 199.8 = -3.6 kcal/mol

CC(=O)CCc1cccc(CN)c1 + ClCl → CC(=O)CCCl + NCc1cccc(Cl)c1
Broken: C-C in CC(=O)CCc1cccc(CN)c1 103.1, Cl-Cl in ClCl 57.8
Formed: C-Cl in CC(=O)CCCl 84.4, C-Cl in NCc1cccc(Cl)c1 97.0
ΔH = 160.9 - 181.4 = -20.5 kcal/mol

CCC(=O)OO[N+](=O)[O-] + OO → O=C(CO)OO[N+](=O)[O-] + CO
Broken: C-C in CCC(=O)OO[N+](=O)[O-] 87.4, O-O in OO 50.1
Formed: C-O in O=C(CO)OO[N+](=O)[O-] 89.0, C-O in CO 91.8
ΔH = 137.5 - 180.8 = -43.3 kcal/mol

C=CS(=O)(=O)CCc1cccs1 + CCl → C + C=CS(=O)(=O)CCc1cc(Cl)cs1
Broken: H-C in C=CS(=O)(=O)CCc1cccs1 115.6, C-Cl in CCl 83.6
Formed: H-C in C 104.7, C-Cl in C=CS(=O)(=O)CCc1cc(Cl)cs1 96.7
ΔH = 199.2 - 201.4 = -2.2 kcal/mol

C=C(CF)C1CO1 + C → CC1CO1 + C=CCF
Broken: C-C in C=C(CF)C1CO1 107.0, C-H in C 104.7
Formed: C-C in CC1CO1 96.7, C-H in C=CCF 109.6
ΔH = 211.7 - 206.3 = 5.4 kcal/mol